**Computed geometry (isolated molecules, Å, at the energy minimum)**

CC(C)c1cccc(S(=O)(=O)NCCl)c1, C10H14ClNO2S:

Rotational constants (GHz): 0.648, 0.368, 0.316

29
CC(C)c1cccc(S(=O)(=O)NCCl)c1 C10H14ClNO2S
C 0.837 -2.412 1.270
C -0.275 -1.570 1.892
C 0.216 -0.873 3.159
C -0.826 -0.571 0.902
C -2.170 -0.587 0.534
C -2.686 0.334 -0.375
C -1.858 1.289 -0.945
C -0.512 1.296 -0.587
S 0.571 2.447 -1.357
O -0.188 3.598 -1.713
O 1.763 2.518 -0.579
N 1.021 1.786 -2.798
C 1.945 0.713 -2.868
Cl 1.205 -0.931 -2.663
C 0.005 0.391 0.328
H 0.500 -2.902 0.357
H 1.699 -1.794 1.017
H 1.169 -3.178 1.971
H -1.096 -2.238 2.165
H 0.597 -1.603 3.873
H -0.585 -0.309 3.635
H 1.023 -0.178 2.927
H -2.825 -1.331 0.968
H -3.734 0.306 -0.635
H -2.238 2.023 -1.640
H 0.292 1.816 -3.496
H 2.683 0.825 -2.083
H 2.415 0.692 -3.843
H 1.055 0.443 0.582

CC(C)c1cccc(S(=O)(=O)NCS(C)(=O)=O)c1, C11H17NO4S2:

Rotational constants (GHz): 0.588, 0.178, 0.163

35
CC(C)c1cccc(S(=O)(=O)NCS(C)(=O)=O)c1 C11H17NO4S2
C 3.608 2.925 0.573
C 2.710 1.809 1.102
C 2.322 2.066 2.557
C 1.484 1.631 0.237
C 0.568 2.673 0.059
C -0.556 2.519 -0.741
C -0.801 1.307 -1.380
C 0.103 0.269 -1.199
S -0.219 -1.299 -1.933
O -1.201 -1.110 -2.949
O 1.021 -1.952 -2.177
N -0.951 -2.187 -0.758
C -2.230 -1.744 -0.256
S -3.033 -3.114 0.561
C -3.357 -4.246 -0.749
O -2.053 -3.696 1.433
O -4.272 -2.624 1.084
C 1.239 0.422 -0.405
H 3.901 2.741 -0.459
H 4.510 3.005 1.179
H 3.095 3.887 0.612
H 3.271 0.872 1.060
H 3.214 2.144 3.179
H 1.699 1.263 2.948
H 1.767 3.000 2.650
H 0.739 3.623 0.549
H -1.242 3.343 -0.872
H -1.659 1.169 -2.022
H -0.306 -2.503 -0.044
H -2.858 -1.416 -1.082
H -2.179 -0.960 0.505
H -2.426 -4.455 -1.267
H -4.098 -3.814 -1.415
H -3.744 -5.144 -0.274
H 1.935 -0.401 -0.308

CCCNS(=O)(=O)c1cccc(Br)c1, C9H12BrNO2S:

Rotational constants (GHz): 0.706, 0.239, 0.204

26
CCCNS(=O)(=O)c1cccc(Br)c1 C9H12BrNO2S
C -0.611 1.398 -3.671
C -1.291 1.479 -2.313
C -0.736 0.478 -1.313
N 0.664 0.784 -1.016
S 1.623 -0.357 -0.359
O 1.489 -1.526 -1.163
O 2.879 0.275 -0.128
C 0.917 -0.733 1.219
C 1.309 -0.002 2.336
C 0.716 -0.274 3.563
C -0.260 -1.260 3.672
C -0.630 -1.978 2.541
Br -1.946 -3.321 2.687
C -0.049 -1.731 1.305
H -1.032 2.124 -4.363
H 0.457 1.587 -3.584
H -0.737 0.405 -4.103
H -1.196 2.487 -1.901
H -2.361 1.289 -2.414
H -1.339 0.474 -0.399
H -0.756 -0.525 -1.738
H 0.832 1.688 -0.597
H 2.081 0.747 2.240
H 1.017 0.277 4.442
H -0.724 -1.476 4.623
H -0.317 -2.308 0.433

CCCNS(=O)(=O)c1cccc(C(=O)OC)c1, C11H15NO4S:

Rotational constants (GHz): 0.513, 0.274, 0.217

32
CCCNS(=O)(=O)c1cccc(C(=O)OC)c1 C11H15NO4S
C 2.639 1.526 2.845
C 2.087 2.422 1.747
C 1.437 1.606 0.644
N 0.898 2.491 -0.387
S 0.421 1.859 -1.813
O 1.504 1.069 -2.297
O -0.127 2.945 -2.558
C -0.901 0.750 -1.433
C -2.211 1.221 -1.428
C -3.244 0.356 -1.087
C -2.965 -0.963 -0.752
C -1.651 -1.427 -0.764
C -1.411 -2.851 -0.404
O -2.283 -3.626 -0.098
O -0.113 -3.176 -0.453
C 0.166 -4.541 -0.119
C -0.609 -0.570 -1.111
H 3.391 0.844 2.448
H 3.103 2.113 3.634
H 1.848 0.925 3.295
H 1.350 3.112 2.167
H 2.880 3.030 1.312
H 2.176 0.967 0.163
H 0.657 0.961 1.066
H 0.239 3.185 -0.059
H -2.408 2.246 -1.710
H -4.265 0.709 -1.091
H -3.753 -1.652 -0.486
H -0.351 -5.208 -0.803
H -0.154 -4.752 0.897
H 1.240 -4.648 -0.216
H 0.409 -0.926 -1.150